Calculated conformers (gas phase, atoms numbered as in the SMILES, hydrogens last, ±0.1 kcal/mol)

O=C(O)NC(=O)c1cccc([C@H](O)c2nn[nH]n2)c1

| conformer | shape | ΔE (kcal/mol) |
| --- | --- | --- |
| 1 | O1-C2-O3-H20 -179°; O1-C2-N4-C5 -180°; C2-N4-C5-O6 -2°; N4-C5-C7-C8 157°; C10-C11-C12-O13 13°; hydrogen bond O3-H···O6 1.68 Å; hydrogen bond O13-H···N18 2.16 Å | 0.00 |
| 2 | O1-C2-O3-H20 179°; O1-C2-N4-C5 -179°; C2-N4-C5-O6 0°; N4-C5-C7-C8 -165°; C10-C11-C12-O13 -165°; hydrogen bond O3-H···O6 1.67 Å; hydrogen bond O13-H···N18 2.17 Å | 0.19 |
| 3 | O1-C2-O3-H20 178°; O1-C2-N4-C5 -179°; C2-N4-C5-O6 2°; N4-C5-C7-C8 26°; C10-C11-C12-O13 -176°; hydrogen bond O3-H···O6 1.68 Å; hydrogen bond O13-H···N18 2.27 Å | 0.38 |
| 4 | O1-C2-O3-H20 179°; O1-C2-N4-C5 180°; C2-N4-C5-O6 2°; N4-C5-C7-C8 -160°; C10-C11-C12-O13 -130°; hydrogen bond O3-H···O6 1.68 Å | 0.83 |
| 5 | O1-C2-O3-H20 -179°; O1-C2-N4-C5 179°; C2-N4-C5-O6 -1°; N4-C5-C7-C8 -15°; C10-C11-C12-O13 26°; hydrogen bond O3-H···O6 1.68 Å; hydrogen bond O13-H···N18 2.17 Å | 1.08 |

O/N=C/n1cc(F)nn1

| conformer | shape | ΔE (kcal/mol) |
| --- | --- | --- |
| 1 | H10-O1-N2-C3 180°; N2-C3-N4-C5 -1° | 0.00 |
| 2 | H10-O1-N2-C3 -179°; N2-C3-N4-C5 180° | 5.07 |

O/N=C\n1cc(F)nn1

| conformer | shape | ΔE (kcal/mol) |
| --- | --- | --- |
| 1 | H10-O1-N2-C3 180°; N2-C3-N4-C5 0° | 0.00 |
| 2 | H10-O1-N2-C3 0°; N2-C3-N4-C5 180°; hydrogen bond O1-H···N9 1.80 Å | 3.67 |
| 3 | H10-O1-N2-C3 180°; N2-C3-N4-C5 -180° | 6.50 |

N[C@H]1CC[C@H](/C=N/O)C1

| conformer | shape | ΔE (kcal/mol) |
| --- | --- | --- |
| 1 | H10-N1-C2-C3 66°; C4-C5-C6-N7 122°; C6-N7-O8-H19 179° | 0.00 |
| 2 | H10-N1-C2-C3 66°; C4-C5-C6-N7 -121°; C6-N7-O8-H19 179° | 0.45 |
| 3 | H10-N1-C2-C3 -176°; C4-C5-C6-N7 -118°; C6-N7-O8-H19 180° | 0.46 |
| 4 | H10-N1-C2-C3 -56°; C4-C5-C6-N7 117°; C6-N7-O8-H19 -180° | 1.00 |
| 5 | H10-N1-C2-C3 -172°; C4-C5-C6-N7 122°; C6-N7-O8-H19 180° | 1.23 |

N[C@H]1CC[C@H](/C=N\O)C1

| conformer | shape | ΔE (kcal/mol) |
| --- | --- | --- |
| 1 | H10-N1-C2-C3 66°; C4-C5-C6-N7 160°; C6-N7-O8-H19 -177° | 0.00 |
| 2 | H10-N1-C2-C3 64°; C4-C5-C6-N7 -56°; C6-N7-O8-H19 180° | 0.52 |
| 3 | H10-N1-C2-C3 -177°; C4-C5-C6-N7 159°; C6-N7-O8-H19 -179° | 0.92 |
| 4 | H10-N1-C2-C3 66°; C4-C5-C6-N7 86°; C6-N7-O8-H19 177° | 0.98 |
| 5 | H10-N1-C2-C3 -61°; C4-C5-C6-N7 118°; C6-N7-O8-H19 -180° | 1.00 |

N[C@H]1CC[C@@H](/C=N\O)C1

| conformer | shape | ΔE (kcal/mol) |
| --- | --- | --- |
| 1 | H10-N1-C2-C3 -174°; C4-C5-C6-N7 -165°; C6-N7-O8-H19 178° | 0.00 |
| 2 | H10-N1-C2-C3 -63°; C4-C5-C6-N7 -157°; C6-N7-O8-H19 178° | 1.35 |
| 3 | H10-N1-C2-C3 -62°; C4-C5-C6-N7 -146°; C6-N7-O8-H19 178° | 1.38 |
| 4 | H10-N1-C2-C3 178°; C4-C5-C6-N7 -138°; C6-N7-O8-H19 179° | 1.39 |
| 5 | H10-N1-C2-C3 -55°; C4-C5-C6-N7 55°; C6-N7-O8-H19 -179° | 2.32 |